# Conformers (computed, isolated molecules, atoms numbered as in the SMILES, hydrogens last, ±0.1 kcal/mol)

## CS[C@@H]1O[C@H]1C(N)=O

| conformer | shape | ΔE (kcal/mol) |
| --- | --- | --- |
| 1 | C1-S2-C3-O4 -83°; O4-C5-C6-N7 9°; C5-C6-N7-H14 -14° | 0.00 |
| 2 | C1-S2-C3-O4 161°; O4-C5-C6-N7 8°; C5-C6-N7-H14 -176° | 1.49 |
| 3 | C1-S2-C3-O4 -82°; O4-C5-C6-N7 -142°; C5-C6-N7-H14 177° | 3.23 |
| 4 | C1-S2-C3-O4 167°; O4-C5-C6-N7 124°; C5-C6-N7-H14 174° | 9.24 |

## CC(=O)NCC(=O)Nc1cccc(C=O)c1

| conformer | shape | ΔE (kcal/mol) |
| --- | --- | --- |
| 1 | C1-C2-N4-C5 -176°; C2-N4-C5-C6 -84°; N4-C5-C6-O7 -112°; C5-C6-N8-C9 -175°; C6-N8-C9-C10 176°; hydrogen bond N8-H···O3 1.94 Å | 0.00 |
| 2 | C1-C2-N4-C5 178°; C2-N4-C5-C6 83°; N4-C5-C6-O7 114°; C5-C6-N8-C9 176°; C6-N8-C9-C10 -173°; hydrogen bond N8-H···O3 1.92 Å | 0.00 |
| 3 | C1-C2-N4-C5 -175°; C2-N4-C5-C6 -84°; N4-C5-C6-O7 -115°; C5-C6-N8-C9 -178°; C6-N8-C9-C10 -6°; hydrogen bond N8-H···O3 1.93 Å | 0.16 |
| 4 | C1-C2-N4-C5 179°; C2-N4-C5-C6 83°; N4-C5-C6-O7 113°; C5-C6-N8-C9 177°; C6-N8-C9-C10 4°; hydrogen bond N8-H···O3 1.93 Å | 0.19 |
| 5 | C1-C2-N4-C5 177°; C2-N4-C5-C6 -175°; N4-C5-C6-O7 0°; C5-C6-N8-C9 -180°; C6-N8-C9-C10 1° | 2.53 |

## COCC(=O)C(=O)CC(C)=O

| conformer | shape | ΔE (kcal/mol) |
| --- | --- | --- |
| 1 | C1-O2-C3-C4 -75°; O2-C3-C4-O5 -2°; C3-C4-C6-O7 24°; C4-C6-C8-C9 64°; C6-C8-C9-C10 -175° | 0.00 |
| 2 | C1-O2-C3-C4 76°; O2-C3-C4-O5 -1°; C3-C4-C6-O7 26°; C4-C6-C8-C9 63°; C6-C8-C9-C10 -170° | 0.41 |
| 3 | C1-O2-C3-C4 178°; O2-C3-C4-O5 -1°; C3-C4-C6-O7 -22°; C4-C6-C8-C9 -66°; C6-C8-C9-C10 170° | 1.15 |